Bond strengths, computed (gas phase, 298.15 K, some bonds left out, ±0.6 kcal/mol)

Nc1nnc(S(=O)(=O)COC(F)(F)F)nc1CCC=O:

bond: radicals formed | bond dissociation enthalpy (kcal/mol)
C-F: Nc1nnc(S(=O)(=O)CO[C](F)F)nc1CCC=O + [F] | 127.9
C-N: [NH2] + O=CCCc1[c]nnc(S(=O)(=O)COC(F)(F)F)n1 | 110.8
C-C: Nc1[c]nc(S(=O)(=O)COC(F)(F)F)nn1 + [CH2]CC=O | 102.9
C-H: Nc1nnc(S(=O)(=O)[CH]OC(F)(F)F)nc1CCC=O + [H] | 102.0
C-O: Nc1nnc(S(=O)(=O)C[O])nc1CCC=O + F[C](F)F | 101.4
N-H: [NH]c1nnc(S(=O)(=O)COC(F)(F)F)nc1CCC=O + [H] | 100.6
C-O: [CH2]S(=O)(=O)c1nnc(N)c(CCC=O)n1 + [O]C(F)(F)F | 93.7
C-H: Nc1nnc(S(=O)(=O)COC(F)(F)F)nc1CC[C]=O + [H] | 91.8
C-H: Nc1nnc(S(=O)(=O)COC(F)(F)F)nc1C[CH]C=O + [H] | 91.1
C-H: Nc1nnc(S(=O)(=O)COC(F)(F)F)nc1[CH]CC=O + [H] | 91.1
C-C: [CH2]Cc1nc(S(=O)(=O)COC(F)(F)F)nnc1N + [CH]=O | 86.8
C-S: Nc1nn[c]nc1CCC=O + O=[S](=O)COC(F)(F)F | 76.7
C-C: [CH2]c1nc(S(=O)(=O)COC(F)(F)F)nnc1N + [CH2]C=O | 75.0
C-S: Nc1nnc([S](=O)=O)nc1CCC=O + [CH2]OC(F)(F)F | 66.5

C#Cc1cccc(C(C)(C)C)n1:

C-C: [C]#C + CC(C)(C)c1ccc[c]n1 | 132.6
C-H: [C]#Cc1cccc(C(C)(C)C)n1 + [H] | 132.1
C-H: C#Cc1[c]ccc(C(C)(C)C)n1 + [H] | 114.2
C-H: C#Cc1cc[c]c(C(C)(C)C)n1 + [H] | 112.1
C-H: C#Cc1c[c]cc(C(C)(C)C)n1 + [H] | 112.0
C-H: C#Cc1cccc(C([CH2])(C)C)n1 + [H] | 102.3
C-C: C#Cc1ccc[c]n1 + C[C](C)C | 96.3
C-C: C#Cc1cccc([C](C)C)n1 + [CH3] | 76.1

O=S(=O)(CCc1ccccc1)NCC1CC1:

C-H: O=S(=O)(CCc1cc[c]cc1)NCC1CC1 + [H] | 113.1
C-H: O=S(=O)(CCc1[c]cccc1)NCC1CC1 + [H] | 112.5
C-H: O=S(=O)(CCc1c[c]ccc1)NCC1CC1 + [H] | 112.0
C-H: O=S(=O)(CCc1ccccc1)NCC1[CH]C1 + [H] | 109.1
C-H: O=S(=O)(CCc1ccccc1)NC[C]1CC1 + [H] | 107.0
C-C: [CH2]CS(=O)(=O)NCC1CC1 + [c]1ccccc1 | 104.1
N-H: O=S(=O)(CCc1ccccc1)[N]CC1CC1 + [H] | 101.9
C-H: O=S(=O)([CH]Cc1ccccc1)NCC1CC1 + [H] | 100.1
C-C: [CH2]NS(=O)(=O)CCc1ccccc1 + [CH]1CC1 | 94.3
C-H: O=S(=O)(CCc1ccccc1)N[CH]C1CC1 + [H] | 92.5
C-H: O=S(=O)(C[CH]c1ccccc1)NCC1CC1 + [H] | 89.0
C-N: [NH]S(=O)(=O)CCc1ccccc1 + [CH2]C1CC1 | 88.1
C-C: [CH2]S(=O)(=O)NCC1CC1 + [CH2]c1ccccc1 | 82.1
C-S: O=[S](=O)NCC1CC1 + [CH2]Cc1ccccc1 | 76.8
N-S: O=[S](=O)CCc1ccccc1 + [NH]CC1CC1 | 76.3

OC1OC1c1ccco1:

C-H: OC1OC1c1[c]cco1 + [H] | 120.5
C-H: OC1OC1c1cc[c]o1 + [H] | 120.5
C-H: OC1OC1c1c[c]co1 + [H] | 120.3
C-C: OC1[CH]O1 + [c]1ccco1 | 116.6
C-O: [OH] + [CH]1OC1c1ccco1 | 106.9
C-H: O[C]1OC1c1ccco1 + [H] | 104.3
C-H: OC1O[C]1c1ccco1 + [H] | 97.2

C=COC(=O)COC(C)=O:

C-H: [CH]=COC(=O)COC(C)=O + [H] | 114.2
C-H: C=[C]OC(=O)COC(C)=O + [H] | 113.4
C-O: [CH]=C + CC(=O)OCC([O])=O | 102.4
C-O: C=COC(=O)C[O] + C[C]=O | 101.7
C-H: [CH2]C(=O)OCC(=O)OC=C + [H] | 98.8
C-C: C=COC(=O)CO[C]=O + [CH3] | 96.3
C-H: C=COC(=O)[CH]OC(C)=O + [H] | 92.5
C-C: C=CO[C]=O + [CH2]OC(C)=O | 90.7
C-O: [CH2]C(=O)OC=C + CC([O])=O | 82.3
C-O: C=C[O] + CC(=O)OC[C]=O | 76.1

COc1cccc(NCF)c1:

C-H: COc1cc[c]c(NCF)c1 + [H] | 113.9
C-H: COc1[c]ccc(NCF)c1 + [H] | 113.6
C-H: COc1[c]c(NCF)ccc1 + [H] | 112.9
C-H: COc1c[c]cc(NCF)c1 + [H] | 112.5
C-F: [CH2]Nc1cccc(OC)c1 + [F] | 109.2
C-N: COc1c[c]ccc1 + [NH]CF | 101.9
C-O: C[O] + FCNc1c[c]ccc1 | 101.9
C-H: COc1cccc(N[CH]F)c1 + [H] | 98.5
C-H: [CH2]Oc1cccc(NCF)c1 + [H] | 97.6
N-H: COc1cccc([N]CF)c1 + [H] | 91.5
C-N: COc1cccc([NH])c1 + [CH2]F | 80.1
C-O: [CH3] + [O]c1cccc(NCF)c1 | 64.8

Fc1ccc2cc(Cc3ccccc3)oc2c1:

C-F: [F] + [c]1ccc2cc(Cc3ccccc3)oc2c1 | 126.1
C-H: Fc1ccc2[c]c(Cc3ccccc3)oc2c1 + [H] | 120.7
C-H: Fc1[c]c2oc(Cc3ccccc3)cc2cc1 + [H] | 117.5
C-H: Fc1[c]cc2cc(Cc3ccccc3)oc2c1 + [H] | 115.5
C-H: Fc1c[c]c2cc(Cc3ccccc3)oc2c1 + [H] | 113.7
C-H: Fc1ccc2cc(Cc3cc[c]cc3)oc2c1 + [H] | 112.9
C-H: Fc1ccc2cc(Cc3[c]cccc3)oc2c1 + [H] | 112.9
C-H: Fc1ccc2cc(Cc3c[c]ccc3)oc2c1 + [H] | 112.7
C-C: Fc1ccc2c[c]oc2c1 + [CH2]c1ccccc1 | 101.1
C-C: [CH2]c1cc2ccc(F)cc2o1 + [c]1ccccc1 | 87.5
C-H: Fc1ccc2cc([CH]c3ccccc3)oc2c1 + [H] | 78.7

O=C(O)c1cnc2c3c(ccc2n1)CCN3:

C-H: O=C(O)c1cnc2c3c(c[c]c2n1)CCN3 + [H] | 115.5
C-H: O=C(O)c1cnc2c3c([c]cc2n1)CCN3 + [H] | 113.0
O-H: [O]C(=O)c1cnc2c3c(ccc2n1)CCN3 + [H] | 112.8
C-O: O=[C]c1cnc2c3c(ccc2n1)CCN3 + [OH] | 112.1
C-H: O=C(O)c1[c]nc2c3c(ccc2n1)CCN3 + [H] | 109.4
C-C: O=[C]O + [c]1cnc2c3c(ccc2n1)CCN3 | 100.5
C-H: O=C(O)c1cnc2c3c(ccc2n1)C[CH]N3 + [H] | 89.8
N-H: O=C(O)c1cnc2c3c(ccc2n1)CC[N]3 + [H] | 87.0
C-H: O=C(O)c1cnc2c3c(ccc2n1)[CH]CN3 + [H] | 81.2